**Calculated bonds broken and formed (isolated molecules, 298.15 K, bond dissociation enthalpies in kcal/mol, from a machine-learned potential, ±0.5 kcal/mol)**

CCC(=O)N(C)CCO + C → CCO + CCC(=O)N(C)C
Broken: C-C in CCC(=O)N(C)CCO 79.5, C-H in C 104.7
Formed: C-C in CCO 87.0, C-H in CCC(=O)N(C)C 91.6
ΔH = 184.2 - 178.6 = 5.6 kcal/mol